Geometry and vibrations, calculated (isolated molecules, Å, at the energy minimum):

**CC[C@]1([N+](=O)[O-])[C@H](C(=O)OC)N[C@H](NC(C)=O)[C@@H](F)[C@@]1(O)C#N, C12H17FN4O6**

Frequencies (harmonic, cm-1): 13, 18, 42, 56, 63, 67, 82, 91, 102, 114, 127, 144, 156, 164, 190, 194, 222, 234, 249, 264, 269, 287, 297, 311, 330, 338, 360, 374, 390, 394, 400, 454, 481, 503, 536, 541, 546, 612, 633, 674, 707, 715, 739, 764, 788, 792, 822, 892, 915, 931, 966, 980, 1009, 1016, 1034, 1062, 1062, 1086, 1104, 1123, 1130, 1141, 1158, 1179, 1184, 1186, 1211, 1216, 1246, 1257, 1273, 1304, 1345, 1359, 1369, 1385, 1392, 1399, 1405, 1408, 1414, 1423, 1444, 1480, 1482, 1487, 1492, 1497, 1505, 1507, 1511, 1524, 1563, 1610, 1744, 1807, 2286, 2976, 3000, 3057, 3061, 3070, 3084, 3118, 3136, 3140, 3147, 3152, 3155, 3168, 3190, 3477, 3646, 3746
Zero-point energy: 8.460 eV
Entropy at 298.15 K (vibrations below 60 cm^-1 counted as 60): 681.4 J/(mol K)
Rotational constants (GHz): 0.322, 0.249, 0.180

40
CC[C@]1([N+](=O)[O-])[C@H](C(=O)OC)N[C@H](NC(C)=O)[C@@H](F)[C@@]1(O)C#N C12H17FN4O6
O -0.7566 0.8371 -2.8106
H 0.6870 -2.0919 0.8301
C 0.1758 -1.3673 1.4588
H 0.0755 3.2356 -3.2839
C -0.7599 0.6234 -0.3828
C 0.0952 -2.2411 -1.7492
C -1.5147 -0.7166 -0.3359
H -1.9809 -2.5490 -1.3010
H 1.1540 1.2756 -0.1772
H 0.0791 -2.7954 -2.6862
C -1.3098 -1.7140 -1.4928
H 4.6247 -0.1985 2.4535
O 2.5907 2.0656 1.2106
H 0.4173 -2.9337 -0.9741
N -3.0054 -0.3896 -0.4386
H 4.5280 1.4803 3.0226
C -1.3100 -1.3540 1.0849
H -1.6587 -1.2056 -2.3879
H -0.7992 4.4880 -2.3554
H -1.6982 3.2600 -3.2921
C -0.8099 1.3455 -1.7225
H 0.8198 -1.4382 -1.8353
C 0.8158 -0.0040 1.3125
O -3.3269 0.6745 -0.9277
H -1.2325 1.2910 0.3485
O -3.7899 -1.2517 -0.0591
C 4.4015 0.8253 2.1636
O -1.7445 -2.6784 1.1615
H 5.1005 1.1445 1.3948
F 0.2928 -1.7823 2.7685
C -2.0117 -0.5126 2.0906
O -0.8321 2.6614 -1.5064
C -0.8111 3.4607 -2.6980
H -2.6824 -2.6764 0.9304
C 3.0026 0.9993 1.6379
N 2.2143 -0.1111 1.6434
H 2.5259 -0.9317 2.1320
H 0.3341 0.7053 2.0008
N -2.5524 0.1730 2.8481
N 0.6522 0.3969 -0.0764

**CC[C@]1([N+](=O)[O-])[C@H](C(=O)OC)N[C@@H](NC(C)=O)[C@H](F)[C@]1(O)C#N, C12H17FN4O6**

Frequencies (harmonic, cm-1): 30, 36, 47, 63, 80, 85, 93, 102, 117, 131, 151, 161, 167, 171, 183, 208, 210, 228, 245, 258, 274, 313, 330, 338, 343, 362, 388, 395, 398, 429, 464, 486, 519, 547, 554, 583, 591, 611, 624, 646, 669, 697, 707, 746, 749, 810, 828, 858, 893, 933, 949, 980, 994, 1012, 1026, 1062, 1066, 1076, 1086, 1107, 1112, 1131, 1152, 1162, 1180, 1186, 1202, 1211, 1223, 1268, 1288, 1320, 1342, 1352, 1352, 1364, 1383, 1393, 1400, 1410, 1419, 1430, 1440, 1473, 1482, 1486, 1496, 1498, 1498, 1507, 1515, 1520, 1536, 1622, 1742, 1802, 2290, 2993, 3057, 3064, 3073, 3081, 3095, 3107, 3134, 3135, 3136, 3159, 3160, 3165, 3192, 3559, 3590, 3631
Zero-point energy: 8.476 eV
Entropy at 298.15 K (vibrations below 60 cm^-1 counted as 60): 663.9 J/(mol K)
Rotational constants (GHz): 0.331, 0.258, 0.190

40
CC[C@]1([N+](=O)[O-])[C@H](C(=O)OC)N[C@@H](NC(C)=O)[C@H](F)[C@]1(O)C#N C12H17FN4O6
H -1.0781 0.1526 -0.8080
N 0.0764 0.8712 0.8363
H -2.2130 -1.0940 1.2013
H -0.3162 4.7882 -1.2186
H 1.0702 4.0464 -2.0694
H -1.1064 -2.1573 -1.1048
C 0.9013 -0.7136 -0.7886
F 1.6016 -1.2792 2.0788
C 0.3219 -1.4203 1.5994
C 3.4565 -1.3268 -0.4757
H -4.3946 -0.6115 1.8127
O 0.6705 1.5171 -2.5969
H 3.4600 -2.0045 -1.3242
O -0.4127 -1.4908 -2.5934
C 0.0234 3.9407 -1.8009
C -4.1573 0.4432 1.9303
N 0.7349 -1.1996 -2.2336
C -2.6840 0.6892 2.1213
H -4.4869 0.9825 1.0432
C -0.0613 0.4782 -0.5508
C 0.2241 1.6393 -1.4866
H 2.3432 0.3166 0.3426
H -0.1795 0.2744 2.7733
H 4.4111 -0.8028 -0.4637
C 1.1552 -3.1062 -0.0172
H -0.1702 -2.2116 2.1645
O -2.2430 1.7347 2.5692
C 2.3540 -0.2775 -0.5678
H -0.5711 3.8233 -2.7024
O -0.1506 2.7984 -0.9465
O -0.9883 -2.1899 -0.1396
O 1.7088 -1.2992 -2.9358
N -1.8569 -0.3276 1.7462
C 0.3611 -1.8667 0.1254
H -0.3498 1.7717 1.0102
N 1.6889 -4.1239 -0.1410
H 2.5753 0.3974 -1.3934
C -0.4218 -0.1011 1.7809
H 3.3936 -1.9095 0.4381
H -4.6903 0.8485 2.7852

**CC[C@]1([N+](=O)[O-])CC[C@H](C#N)N1, C7H11N3O2**

Frequencies (harmonic, cm-1): 39, 62, 82, 111, 172, 178, 226, 238, 286, 319, 365, 386, 453, 513, 537, 566, 576, 638, 722, 766, 807, 824, 846, 883, 926, 977, 996, 1018, 1073, 1083, 1097, 1139, 1185, 1207, 1246, 1276, 1300, 1334, 1340, 1355, 1373, 1385, 1396, 1426, 1477, 1482, 1491, 1510, 1512, 1520, 1600, 2293, 3044, 3066, 3067, 3081, 3085, 3108, 3128, 3131, 3146, 3156, 3591
Zero-point energy: 5.097 eV
Entropy at 298.15 K (vibrations below 60 cm^-1 counted as 60): 447.4 J/(mol K)
Rotational constants (GHz): 1.605, 0.684, 0.610

23
CC[C@]1([N+](=O)[O-])CC[C@H](C#N)N1 C7H11N3O2
H -1.4369 0.4302 -2.1878
O 0.5841 2.1748 -0.7606
H 1.3796 1.7884 2.0348
C 1.3230 0.7324 2.2996
H 2.1826 0.2210 1.8684
H -1.5596 -1.4322 0.2282
N -0.2701 1.7147 -0.0183
C -1.4659 -0.4392 -0.2091
H 1.7122 0.0476 -0.4168
C -1.1853 -0.5147 -1.7091
H 0.7869 -0.0535 -2.5212
C 0.0159 0.1081 1.8321
H 1.4065 0.6599 3.3816
N 0.9445 -3.1852 -2.4901
N 0.8308 -0.4420 -0.4287
C -0.1895 0.1841 0.3304
C 0.3456 -0.7253 -1.7844
O -1.1789 2.3514 0.4860
H -0.0099 -0.9509 2.0875
H -2.3442 0.1472 0.0427
H -0.8316 0.5929 2.3146
H -1.7332 -1.3066 -2.2102
C 0.6934 -2.1032 -2.1695

**CC[C@]1([N+](=O)[O-])CC[C@@H](C#N)N1, C7H11N3O2**

Frequencies (harmonic, cm-1): 52, 73, 88, 103, 156, 201, 229, 247, 286, 319, 374, 390, 463, 486, 528, 566, 672, 699, 736, 746, 824, 846, 862, 868, 908, 967, 995, 1010, 1049, 1084, 1124, 1143, 1154, 1224, 1240, 1263, 1312, 1313, 1337, 1350, 1370, 1376, 1396, 1425, 1468, 1482, 1494, 1509, 1510, 1517, 1609, 2281, 3047, 3055, 3083, 3092, 3102, 3104, 3127, 3130, 3138, 3150, 3559
Zero-point energy: 5.103 eV
Entropy at 298.15 K (vibrations below 60 cm^-1 counted as 60): 443.4 J/(mol K)
Rotational constants (GHz): 1.412, 0.848, 0.720

23
CC[C@]1([N+](=O)[O-])CC[C@@H](C#N)N1 C7H11N3O2
H -2.4848 -1.4500 1.2922
C -1.5086 0.5134 1.2253
H -0.7489 -2.0172 -0.7796
C 0.2488 -0.1751 -0.1823
C -0.9794 0.2801 2.5880
C -0.6345 -1.4000 0.1074
H -0.1709 -2.0115 0.8781
C -1.9575 -0.8050 0.5950
H -2.6120 -0.5711 -0.2422
C 1.5261 1.1868 -1.9269
N -0.5602 0.0698 3.6453
H 0.9767 2.0935 -1.6771
C 0.6965 -0.0533 -1.6342
O 2.1728 -1.3545 0.5275
H 1.7741 1.2284 -2.9853
H -2.3115 1.2439 1.2965
H 2.4605 1.1854 -1.3668
H 0.0861 1.7083 0.5969
H -0.2207 -0.0429 -2.2246
O 1.9402 0.6715 1.2617
H 1.2494 -0.9567 -1.8920
N 1.5650 -0.3033 0.6318
N -0.5071 0.9595 0.2653

**CC[C@]1([N+](=O)[O-])CC[C@]2(COC3CCOCC3)[C@@H](N)OC[C@H]21, C15H26N2O5**

Frequencies (harmonic, cm-1): 16, 53, 63, 68, 92, 103, 110, 121, 140, 161, 170, 208, 217, 225, 248, 268, 302, 310, 328, 336, 348, 366, 378, 394, 420, 428, 447, 488, 501, 513, 522, 570, 596, 614, 645, 698, 718, 743, 798, 806, 811, 819, 840, 853, 871, 889, 907, 923, 933, 952, 953, 968, 992, 995, 1018, 1022, 1029, 1045, 1054, 1064, 1098, 1103, 1113, 1128, 1139, 1147, 1155, 1163, 1180, 1188, 1200, 1212, 1215, 1252, 1257, 1261, 1269, 1279, 1295, 1312, 1313, 1324, 1334, 1337, 1349, 1360, 1367, 1369, 1371, 1375, 1382, 1394, 1397, 1406, 1428, 1429, 1432, 1445, 1465, 1473, 1482, 1484, 1496, 1503, 1507, 1510, 1513, 1516, 1527, 1533, 1592, 1667, 2980, 2989, 2993, 3003, 3026, 3034, 3043, 3044, 3047, 3050, 3053, 3067, 3073, 3080, 3094, 3097, 3097, 3104, 3108, 3117, 3122, 3128, 3135, 3142, 3506, 3596
Zero-point energy: 11.422 eV
Entropy at 298.15 K (vibrations below 60 cm^-1 counted as 60): 613.8 J/(mol K)
Rotational constants (GHz): 0.404, 0.259, 0.197

48
CC[C@]1([N+](=O)[O-])CC[C@]2(COC3CCOCC3)[C@@H](N)OC[C@H]21 C15H26N2O5
H -2.4979 1.1855 -1.0908
C -1.9571 -1.6883 -2.4935
H 1.4815 -2.1666 -1.7642
H -0.4184 -1.2960 2.4008
H -1.1996 -0.9822 3.9547
H -0.3555 1.7746 -3.1688
H -3.8200 -2.6421 -3.0108
C 1.0529 1.0923 2.3498
C 1.9332 1.0215 -1.7354
H -2.5071 0.8025 -2.7985
O 0.8019 -1.2138 4.0623
H -1.4070 -2.6152 -2.3321
H -1.7628 -1.3658 -3.5179
H -1.1110 1.0798 2.5218
H -0.8045 2.7470 -1.7694
H 1.2563 -1.4289 -0.1571
H -4.0167 -0.9985 -2.4068
H 1.1840 2.1807 2.3124
O 1.0501 0.5984 1.0092
C -3.4472 -1.9197 -2.2875
O 2.3995 -0.3417 -1.5192
H 2.7926 -1.4692 3.8785
C 2.2380 0.4499 3.0522
H 3.6643 1.9949 -1.4235
H -0.2415 1.2760 4.0412
C -1.3682 -0.6048 -1.5899
H 0.5599 2.4323 0.2172
C 0.2625 1.3794 0.1351
H 2.0178 1.2341 -2.8050
C 1.9820 -1.0272 3.3033
H 2.8137 1.6777 -0.0678
H 1.8995 -1.5624 2.3502
C -0.3307 -0.7486 3.3439
H -0.7946 1.3171 0.4034
H 0.2614 -0.4331 -2.8343
O -1.2053 -2.1074 0.1805
H 2.3904 0.9493 4.0105
H 3.1380 0.5809 2.4494
C -0.6279 1.7287 -2.1136
C -1.8800 0.8258 -1.9086
N -1.7057 -1.0483 -0.1673
O -2.4695 -0.3898 0.5219
H -3.6509 -2.3142 -1.2924
C 1.3111 -1.2363 -1.2252
C -0.2387 0.7467 3.0860
C 0.4592 0.9919 -1.3287
N 2.7326 1.9736 -1.0333
C 0.1352 -0.4402 -1.7429

**CC[C@]1([N+](=O)[O-])CC[C@]2(COC3CCOCC3)[C@@H](N)OC[C@@H]21, C15H26N2O5**

Frequencies (harmonic, cm-1): 16, 27, 40, 62, 88, 103, 105, 126, 142, 160, 189, 195, 221, 231, 236, 250, 301, 312, 325, 340, 348, 358, 376, 395, 403, 426, 457, 484, 493, 505, 532, 552, 610, 620, 632, 701, 729, 761, 780, 824, 827, 831, 836, 842, 860, 887, 892, 929, 938, 962, 977, 982, 995, 1002, 1010, 1024, 1035, 1041, 1069, 1081, 1089, 1091, 1124, 1130, 1136, 1156, 1162, 1166, 1175, 1185, 1193, 1206, 1221, 1242, 1247, 1260, 1270, 1275, 1280, 1288, 1309, 1316, 1320, 1336, 1340, 1350, 1352, 1364, 1370, 1382, 1384, 1394, 1398, 1399, 1402, 1423, 1427, 1436, 1440, 1477, 1478, 1488, 1496, 1504, 1504, 1508, 1512, 1514, 1516, 1533, 1602, 1667, 2947, 2972, 2976, 2997, 3004, 3037, 3043, 3047, 3053, 3054, 3059, 3070, 3094, 3100, 3106, 3107, 3110, 3110, 3116, 3125, 3126, 3128, 3142, 3143, 3511, 3599
Zero-point energy: 11.412 eV
Entropy at 298.15 K (vibrations below 60 cm^-1 counted as 60): 617.3 J/(mol K)
Rotational constants (GHz): 0.436, 0.203, 0.155

48
CC[C@]1([N+](=O)[O-])CC[C@]2(COC3CCOCC3)[C@@H](N)OC[C@@H]21 C15H26N2O5
H 2.6015 2.7426 0.3032
H -1.0948 2.8946 -0.3718
H 2.2599 -2.0671 -0.7555
C -2.2458 -2.2539 -1.8204
H -0.6531 4.7630 1.2089
C 0.5787 2.3127 0.8449
C 1.8722 4.3014 1.5912
O -0.0046 -3.5215 1.0917
H 1.6171 -0.4824 -1.1862
H 0.1216 -1.8423 3.1703
N -1.1724 -0.0824 -1.7472
H 0.5101 -1.8856 -2.8073
C -1.2242 -2.8075 0.9634
O 0.5994 1.0067 0.2976
C 1.3499 -1.4723 -0.8228
C 0.3182 -2.0925 -1.7586
C -0.0706 3.2174 -0.1823
H -1.4664 -0.6705 0.6480
H -3.3173 -2.6595 -3.6435
H 2.8599 4.7207 1.7693
C -2.4477 -2.0895 -3.3219
O -2.1151 0.5377 -1.2768
C -0.0408 4.6565 0.3032
C 0.9773 -2.5471 1.4517
H 1.2888 4.3953 2.5176
H -1.5849 -2.4490 -3.8807
H -1.6478 -2.5931 1.9504
O -0.4162 0.3506 -2.5979
N 1.0035 -2.2227 2.8541
C -1.0116 -1.5349 -1.2782
H 2.0582 0.0471 1.4275
H -0.0327 2.3036 1.7607
H -2.1258 -3.3123 -1.5920
H 0.2717 -3.1735 -1.6134
H 2.4189 2.2659 1.9984
H 1.1833 -3.0595 3.3924
H -2.6153 -1.0481 -3.5931
C -0.8729 -1.4937 0.2561
H -3.1258 -1.8962 -1.2841
C 0.6528 -1.3351 0.5528
H -0.4327 5.3328 -0.4525
C 1.9660 2.8375 1.1860
C 0.9878 -0.0035 1.2026
H 0.4479 0.1203 2.1477
H 1.9379 -2.9917 1.2024
H -1.9276 -3.4427 0.4350
H 0.4825 3.1344 -1.1192
O 1.2804 5.0891 0.5783